**Reaction enthalpies from bond strengths, calculated (isolated molecules, 298.15 K, bond dissociation enthalpies in kcal/mol, ±0.5 kcal/mol)**

OCc1ccc2cccc(Cl)c2c1 + ClCl -> OC(Cl)c1ccc2cccc(Cl)c2c1 + Cl; broken C-H in OCc1ccc2cccc(Cl)c2c1 82.2, Cl-Cl in ClCl 57.8; formed C-Cl in OC(Cl)c1ccc2cccc(Cl)c2c1 69.8, H-Cl in Cl 103.0; ΔH 140.0 - 172.8 = -32.8 kcal/mol

CCCN(C)C(C)=O + C -> CCCN(C)C + CC=O; broken N-C in CCCN(C)C(C)=O 90.0, C-H in C 104.7; formed N-C in CCCN(C)C 77.7, C-H in CC=O 89.1; ΔH 194.7 - 166.8 = 27.9 kcal/mol

CC(C)c1ncc(N)cn1 + Br -> CC(Br)c1ncc(N)cn1 + C; broken C-C in CC(C)c1ncc(N)cn1 76.9, Br-H in Br 87.2; formed C-Br in CC(Br)c1ncc(N)cn1 58.4, C-H in C 104.7; ΔH 164.1 - 163.1 = 1.0 kcal/mol